Electron affinities of radicals, computed (gas phase, 298.15 K, ±0.5 kcal/mol)

| radical | anion | electron affinity (kcal/mol) |
| --- | --- | --- |
| CC(=O)c1ccnc(C[O])n1 | CC(=O)c1ccnc(C[O-])n1 | 53.2 |
| [CH2]C(=O)c1ccnc(CO)n1 | [CH2-]C(=O)c1ccnc(CO)n1 | 58.4 |